Computed geometry and vibrations (gas phase, Å, at the energy minimum)

CC(C)[C@@H](O)[C@@H](O)C[S@@](C)=O, C7H16O3S

27
CC(C)[C@@H](O)[C@@H](O)C[S@@](C)=O
O 2.146 0.753 0.902
C -1.382 0.972 -0.329
H -1.874 0.350 0.425
H 0.325 -0.556 2.249
C 0.983 0.177 0.339
H -2.291 0.045 -2.054
C 1.273 -3.045 -0.271
H 1.478 -2.302 -1.038
O -0.174 1.948 1.471
H -1.760 2.878 -1.272
H 2.761 0.022 1.078
H 1.958 -3.882 -0.375
C -2.211 2.238 -0.510
H -3.222 1.992 -0.835
S 1.574 -2.350 1.356
C 0.449 -0.936 1.236
H 0.244 -3.397 -0.325
H -0.829 -0.778 -1.525
H -0.715 0.761 -2.378
H 0.715 2.076 1.820
H 1.202 -0.212 -0.660
O 2.965 -1.803 1.316
H 0.462 2.046 -0.492
C -1.294 0.201 -1.641
H -2.269 2.802 0.417
H -0.507 -1.334 0.891
C -0.004 1.335 0.205

Harmonic vibrations (cm^-1): 37, 66, 96, 116, 156, 202, 210, 226, 230, 260, 282, 312, 328, 348, 379, 409, 450, 492, 502, 524, 638, 673, 699, 782, 841, 860, 900, 935, 949, 952, 978, 998, 1052, 1063, 1091, 1106, 1154, 1175, 1203, 1211, 1245, 1283, 1295, 1336, 1348, 1352, 1368, 1402, 1407, 1420, 1439, 1452, 1455, 1470, 1476, 1497, 1500, 1513, 1523, 2977, 3026, 3030, 3031, 3036, 3047, 3065, 3099, 3104, 3111, 3130, 3142, 3153, 3161, 3626, 3786
Zero-point energy: 146.1 kcal/mol
Entropy at 298.15 K (vibrations below 60 cm^-1 counted as 60): 473.8 J/(mol K)
Rotational constants (GHz): 1.652, 0.546, 0.462

CC(C)C[C@@H](O)[C@H](C)O, C7H16O2

25
CC(C)C[C@@H](O)[C@H](C)O
H 2.177 2.870 -1.379
H -2.251 -0.748 0.857
H -0.731 -0.214 2.714
O 0.831 -1.698 -0.016
O -1.618 -2.706 0.626
H 0.167 0.014 -2.671
H 0.106 -1.762 2.516
H 1.916 0.425 -0.982
C -1.343 -1.347 0.981
H 0.614 3.163 -0.618
H -1.572 -1.711 3.089
H -0.797 1.185 0.150
C 0.395 1.031 -2.355
H -2.105 -3.116 1.343
C -0.332 -0.887 -0.062
H -0.823 -1.009 -1.034
H 1.957 2.536 0.340
H 0.599 0.649 1.082
C 1.475 2.490 -0.637
H 0.522 -2.609 -0.036
C -0.850 -1.253 2.411
C 1.036 1.071 -0.973
C 0.097 0.554 0.117
H 1.064 1.464 -3.098
H -0.533 1.608 -2.366

Harmonic vibrations (cm^-1): 34, 83, 110, 140, 225, 234, 246, 259, 270, 294, 320, 364, 409, 417, 450, 469, 545, 667, 825, 853, 868, 932, 950, 973, 981, 998, 1055, 1100, 1111, 1138, 1163, 1174, 1205, 1245, 1257, 1301, 1330, 1358, 1376, 1385, 1396, 1406, 1410, 1421, 1438, 1458, 1476, 1494, 1498, 1502, 1511, 1512, 1519, 3004, 3012, 3017, 3023, 3026, 3039, 3052, 3074, 3094, 3101, 3109, 3112, 3118, 3138, 3807, 3850
Zero-point energy: 142.6 kcal/mol
Entropy at 298.15 K (vibrations below 60 cm^-1 counted as 60): 431.9 J/(mol K)
Rotational constants (GHz): 2.990, 0.814, 0.742

CC(C)C[C@@H](O)[C@@H](O)C(C)C, C9H20O2

31
CC(C)C[C@@H](O)[C@@H](O)C(C)C
H 1.118 1.586 -0.159
H -0.729 2.744 -2.141
H 1.714 -3.913 -0.006
C -1.017 2.965 -1.111
H -1.245 -0.334 -0.071
H 2.934 -2.787 0.605
C 0.453 -2.141 1.634
C -2.965 1.396 -1.140
H 2.374 0.246 1.639
C 1.010 -1.879 0.238
C 2.099 -2.897 -0.086
C 1.575 -0.466 0.045
H -3.664 2.230 -1.086
O 2.701 -0.249 0.880
H -0.507 0.272 -1.541
H -0.131 0.326 2.002
H -1.848 1.978 0.590
O 0.426 1.006 1.615
C -0.719 0.527 -0.496
H 0.223 -3.200 1.753
H -2.800 1.166 -2.194
H 1.939 -0.412 -0.986
H -1.726 3.792 -1.134
H -0.132 3.305 -0.576
C -1.646 1.741 -0.458
H 0.203 -2.006 -0.490
H -3.437 0.528 -0.678
C 0.603 0.706 0.227
H -0.474 -1.598 1.828
H 1.185 -1.874 2.397
H 2.480 -2.757 -1.098

Harmonic vibrations (cm^-1): 31, 66, 93, 117, 138, 197, 230, 234, 242, 253, 269, 300, 310, 316, 331, 380, 394, 416, 432, 507, 537, 600, 735, 784, 838, 853, 908, 928, 932, 969, 975, 980, 986, 1036, 1064, 1116, 1127, 1142, 1154, 1182, 1203, 1213, 1233, 1271, 1295, 1317, 1345, 1354, 1370, 1384, 1387, 1408, 1409, 1410, 1424, 1426, 1436, 1441, 1478, 1495, 1497, 1501, 1502, 1512, 1518, 1520, 1525, 3006, 3020, 3024, 3025, 3026, 3033, 3037, 3038, 3053, 3080, 3093, 3096, 3102, 3109, 3110, 3114, 3120, 3126, 3770, 3831
Zero-point energy: 178.4 kcal/mol
Entropy at 298.15 K (vibrations below 60 cm^-1 counted as 60): 479.6 J/(mol K)
Rotational constants (GHz): 1.818, 0.557, 0.511

CC(C)C[C@@H](O)[C@@H](O)CN, C7H17NO2

27
CC(C)C[C@@H](O)[C@@H](O)CN
H -0.493 1.526 3.654
H 1.064 2.887 2.267
H 1.047 1.071 -0.986
H -0.059 3.046 0.918
H 0.579 -3.094 -1.932
H 1.264 -1.605 -0.231
H -1.706 -1.482 -1.105
C 0.579 0.123 -0.715
C 0.166 1.020 1.650
H -1.294 0.108 2.974
C -0.419 0.348 0.408
C -0.898 1.096 2.738
H -0.839 -0.617 0.702
H 0.987 0.394 2.006
H -0.709 0.340 -2.415
H 1.556 2.377 0.659
H -1.321 -1.966 -2.756
O 0.966 -0.687 -2.944
H -1.248 0.956 0.028
C -0.886 -1.690 -1.791
C 0.716 2.409 1.351
C -0.058 -0.430 -1.993
O 1.654 -0.720 -0.312
H -1.731 1.723 2.415
H 1.767 -0.832 -2.427
N -0.055 -2.757 -1.217
H -0.628 -3.544 -0.946

Harmonic vibrations (cm^-1): 28, 70, 105, 142, 168, 228, 242, 258, 276, 286, 312, 351, 385, 416, 426, 464, 494, 557, 732, 796, 819, 842, 857, 898, 932, 960, 976, 983, 1009, 1030, 1070, 1117, 1128, 1156, 1174, 1204, 1207, 1253, 1276, 1279, 1319, 1352, 1363, 1388, 1392, 1408, 1412, 1423, 1429, 1444, 1468, 1488, 1494, 1502, 1511, 1512, 1520, 1650, 3002, 3020, 3023, 3026, 3045, 3046, 3056, 3074, 3095, 3095, 3101, 3109, 3119, 3503, 3588, 3624, 3757
Zero-point energy: 154.8 kcal/mol
Entropy at 298.15 K (vibrations below 60 cm^-1 counted as 60): 445.4 J/(mol K)
Rotational constants (GHz): 2.249, 0.699, 0.631

CC(C)C[C@@H](O)[C@H](O)CN, C7H17NO2

27
CC(C)C[C@@H](O)[C@H](O)CN
H 0.271 -0.768 -2.644
H -0.269 1.619 -0.182
C 2.348 -0.375 0.564
C -2.730 1.559 0.910
H 1.860 0.883 -1.114
H -2.379 0.676 -1.008
H -3.666 -0.934 0.419
H -2.240 -1.146 1.434
H -3.817 1.524 0.841
C -2.576 -0.893 0.425
H 0.016 -1.405 -0.392
H -0.262 0.465 1.151
O 2.211 -1.055 -1.731
N 3.799 -0.380 0.358
C 1.677 -0.148 -0.781
H 2.058 -1.359 0.936
H 4.275 -0.810 1.137
H 3.146 -1.142 -1.501
H -2.212 -1.658 -0.259
H 2.012 0.375 1.284
C -0.568 0.608 0.110
H -2.405 2.559 0.623
H -2.457 1.405 1.957
C 0.177 -0.384 -0.762
H 4.151 0.565 0.279
C -2.089 0.494 0.028
O -0.331 -0.272 -2.081

Harmonic vibrations (cm^-1): 44, 75, 100, 112, 136, 198, 235, 248, 255, 294, 318, 338, 400, 409, 432, 462, 470, 560, 574, 607, 830, 842, 863, 929, 933, 969, 976, 989, 1008, 1061, 1095, 1118, 1120, 1155, 1183, 1202, 1208, 1255, 1279, 1307, 1325, 1330, 1363, 1373, 1379, 1387, 1406, 1415, 1420, 1451, 1462, 1479, 1495, 1501, 1505, 1511, 1520, 1660, 2973, 2994, 3013, 3022, 3024, 3029, 3054, 3068, 3088, 3092, 3101, 3108, 3118, 3515, 3605, 3725, 3807
Zero-point energy: 154.3 kcal/mol
Entropy at 298.15 K (vibrations below 60 cm^-1 counted as 60): 453.5 J/(mol K)
Rotational constants (GHz): 2.291, 0.628, 0.556

CC(C)C[C@@H](O)[C@@H](O)[S@@](C)=O, C7H16O3S

27
CC(C)C[C@@H](O)[C@@H](O)[S@@](C)=O
H 0.649 -1.886 3.092
C 0.107 -1.227 0.468
O -0.050 -1.655 -1.926
C -2.027 2.344 -1.788
O 0.296 0.896 -2.644
C 0.473 -0.778 -0.939
H -3.093 2.546 -1.723
H 0.475 -0.264 3.763
O -2.436 -0.261 -1.631
H -1.713 2.196 -2.817
H -1.461 3.147 -1.317
H 0.165 0.044 -3.084
H -0.901 -1.050 2.983
H -1.016 -1.559 -1.896
H -0.979 -1.332 0.536
H 1.555 -0.814 -1.070
H 2.454 0.459 2.407
H 2.452 0.365 0.651
C 0.180 -0.912 2.939
S -1.744 0.833 -0.878
H 0.131 0.655 1.499
C 0.606 -0.326 1.599
C 2.119 -0.137 1.559
C 0.046 0.652 -1.297
H 2.623 -1.104 1.610
H 0.521 -2.230 0.600
H 0.567 1.399 -0.695

Harmonic vibrations (cm^-1): 60, 67, 72, 126, 168, 189, 214, 235, 242, 260, 271, 299, 322, 343, 354, 416, 469, 483, 514, 536, 593, 701, 713, 755, 836, 844, 929, 943, 956, 967, 976, 984, 1062, 1070, 1088, 1122, 1157, 1170, 1205, 1246, 1248, 1281, 1304, 1331, 1349, 1364, 1381, 1402, 1409, 1425, 1443, 1454, 1466, 1482, 1492, 1498, 1504, 1513, 1520, 3015, 3027, 3028, 3032, 3050, 3062, 3074, 3081, 3100, 3105, 3109, 3114, 3154, 3176, 3632, 3708
Zero-point energy: 146.2 kcal/mol
Entropy at 298.15 K (vibrations below 60 cm^-1 counted as 60): 474.9 J/(mol K)
Rotational constants (GHz): 1.375, 0.613, 0.565